Reaction thermochemistry, calculated (isolated molecules, 298.15 K, from a machine-learned potential, ±0.6 kcal/mol)

reaction: type | reaction enthalpy (kcal/mol) | Gibbs energy of reaction (kcal/mol)
COC(=O)COP(=O)(O)OC + O (water) → COC(=O)CO + COP(=O)(O)O (methyl phosphate): hydrolysis of the phosphate | 3.2 | 0.3
COC(=O)COP(=O)(O)OC + C (methane) → COC(C)=O (methyl acetate) + COP(=O)(O)OC: exchange of groups with methane | 5.4 | 1.0
COC(=O)COP(=O)(O)OC + ClCl (chlorine) → COP(=O)(O)OCC(=O)OCCl + Cl (hydrogen chloride): chlorination of a saturated carbon | -25.0 | -24.3
COC(=O)COP(=O)(O)OC + ClCl (chlorine) → COC(=O)COP(=O)(O)OCCl + Cl (hydrogen chloride): chlorination of a saturated carbon | -29.0 | -27.8
COC(=O)COP(=O)(O)OC + O (water) → CO (methanol) + COC(=O)COP(=O)(O)O: hydrolysis of the phosphate | 3.0 | 2.1
COC(=O)COP(=O)(O)OC + C (methane) → CCOP(=O)(O)OC + COC=O (methyl formate): exchange of groups with methane | 9.1 | 5.6
COC(=O)COP(=O)(O)OC + O (water) → CO (methanol) + COP(=O)(O)OCC(=O)O: hydrolysis of the C(=O)-O bond | 5.6 | 4.4
C=CCCC(F)C=O + ClCl (chlorine) → C=CCCC(F)(Cl)C=O + Cl (hydrogen chloride): chlorination of a saturated carbon | -29.7 | -28.8
C=CCCC(F)C=O + [H][H] (hydrogen) → C=CCCC(F)CO: hydrogenation of the C=O bond | -20.4 | -11.6
C=CCCC(F)C=O + O (water) → O=CC(F)CCCCO: addition of water to the C=C bond | -7.8 | 4.5
C=CCCC(F)C=O + ClCl (chlorine) → C=CCC(Cl)C(F)C=O + Cl (hydrogen chloride): chlorination of a saturated carbon | -27.6 | -26.9
C=CCCC(F)C=O + BrBr (bromine) → O=CC(F)CCC(Br)CBr: addition of bromine to the C=C bond | -29.1 | -17.5
C=CCCC(F)C=O + Cl (hydrogen chloride) → O=CC(F)CCCCCl: addition of hydrogen chloride to the C=C bond | -14.3 | -3.8
C=CCCC(F)C=O + OO (hydrogen peroxide) → C=CCCC(F)C(=O)O + O (water): oxidation of the C(=O)-H group with hydrogen peroxide | -86.5 | -84.7
C=CCCC(F)C=O + Br (hydrogen bromide) → O=CC(F)CCCCBr: addition of hydrogen bromide to the C=C bond | -16.3 | -5.2
CC(=O)NCC#CCCl + O (water) → CC(=O)O (acetic acid) + NCC#CCCl: hydrolysis of the C(=O)-N bond | 4.2 | 3.1
CC(=O)NCC#CCCl + C (methane) → CC#CCCl + CNC(C)=O (N-methylacetamide): exchange of groups with methane | 1.3 | -1.8
CC(=O)NCC#CCCl + ClCl (chlorine) → O=C(CCl)NCC#CCCl + Cl (hydrogen chloride): chlorination of a saturated carbon | -26.5 | -24.8
CC(=O)NCC#CCCl + [H][H] (hydrogen) → CC(=O)NCC=CCCl: hydrogenation of the C#C bond to C=C | -43.9 | -34.1
CC(=O)NCC#CCCl + O (water) → CC(=O)NCC#CCO + Cl (hydrogen chloride): exchange of chlorine for hydroxyl | 4.7 | 5.0
CC(=O)NCC#CCCl + C (methane) → C#CCNC(C)=O + CCCl (chloroethane): exchange of groups with methane | 2.3 | 0.7
CC(=O)NCC#CCCl + ClCl (chlorine) → CC(=O)NC(Cl)C#CCCl + Cl (hydrogen chloride): chlorination of a saturated carbon | -28.0 | -27.0